Conformers of C#CN1CC[C@H]2O[C@H](CN)SC[C@@H]21, computed (gas phase, atoms numbered as in the SMILES, hydrogens last, machine-learned potential, ±0.4 kJ/mol)

conformer: shape | energy above the lowest (kJ/mol)
- 1: O7-C8-C9-N10 -82°; C8-C9-N10-H23 174°; C5 on C6 equatorial; C9 on C8 axial; N3 on C13 equatorial | 0.0
- 2: O7-C8-C9-N10 50°; C8-C9-N10-H23 66°; C5 on C6 equatorial; C9 on C8 axial; N3 on C13 equatorial | 2.0
- 3: O7-C8-C9-N10 166°; C8-C9-N10-H23 57°; C5 on C6 equatorial; C9 on C8 axial; N3 on C13 equatorial | 2.1
- 4: O7-C8-C9-N10 55°; C8-C9-N10-H23 -58°; C5 on C6 equatorial; C9 on C8 axial; N3 on C13 equatorial | 3.0
- 5: O7-C8-C9-N10 166°; C8-C9-N10-H23 -174°; C5 on C6 equatorial; C9 on C8 axial; N3 on C13 equatorial | 3.2